Calculated positions (Å), a molecule relaxed and distorted. Atoms in the order of the SMILES, hydrogens last

# COCCOC(=O)OCS

8.430 eV higher:
20
positions
C 1.537 1.269 1.407
O 1.640 0.968 0.213
C 2.185 -0.526 -0.035
C 0.949 -1.521 -0.011
O 0.094 -1.387 -1.036
C -1.115 -0.549 -0.452
O -1.303 -0.563 0.585
O -1.589 -0.575 -1.648
C -3.031 0.157 -1.116
S -2.694 1.986 -1.010
H 0.739 0.549 2.024
H 2.385 0.869 2.170
H 1.276 2.180 1.623
H 2.875 -0.667 0.568
H 2.523 -0.439 -1.193
H 0.668 -1.344 1.168
H 1.410 -2.358 -0.097
H -3.448 -0.143 -0.263
H -3.455 -0.029 -2.129
H -2.262 1.789 0.117

Relaxed:
20
positions
C 1.539 1.158 1.452
O 1.709 0.874 0.077
C 2.195 -0.422 -0.167
C 1.150 -1.503 0.006
O 0.098 -1.315 -0.951
C -0.977 -0.674 -0.509
O -1.209 -0.348 0.627
O -1.790 -0.478 -1.550
C -2.992 0.223 -1.227
S -2.776 1.996 -1.029
H 0.739 0.561 1.892
H 2.471 0.986 2.000
H 1.272 2.208 1.523
H 3.044 -0.653 0.490
H 2.543 -0.427 -1.199
H 0.728 -1.516 1.008
H 1.584 -2.474 -0.221
H -3.436 -0.201 -0.333
H -3.639 0.080 -2.085
H -2.253 1.923 0.199